Geometry of CO[C@@](O)(CC(F)(F)F)SC, C5H9F3O2S (computed, isolated molecules, Å, at the energy minimum):

Rotational constants (GHz): 1.504, 0.627, 0.588

20
CO[C@@](O)(CC(F)(F)F)SC
C 0.8799 -1.7187 -1.2136
O -0.0627 -0.8479 -0.5957
C 0.4251 0.4033 -0.2386
O 1.0523 1.0660 -1.2975
C -0.7623 1.1887 0.3160
C -1.9834 1.2370 -0.5738
F -2.8014 2.2198 -0.1762
F -2.6907 0.1126 -0.5668
F -1.6675 1.4987 -1.8610
S 1.7647 0.3368 1.0126
C 1.0158 -0.8075 2.1837
H 1.2622 -1.2874 -2.1357
H 0.3368 -2.6331 -1.4267
H 1.7157 -1.9229 -0.5445
H 0.3734 1.3079 -1.9355
H -0.4356 2.2108 0.4887
H -1.0860 0.7621 1.2626
H 0.1626 -0.3693 2.6963
H 0.7162 -1.7261 1.6864
H 1.7848 -1.0308 2.9193